## Bond dissociation enthalpies, calculated (gas phase, 298.15 K, ±0.5 kcal/mol)

### NCOc1cccc(C(N)=O)c1

bond: radicals formed; bond dissociation enthalpy (kcal/mol)
C-H: NCOc1[c]ccc(C(N)=O)c1 + [H] (hydrogen atom); 112.9
C-H: NCOc1c[c]cc(C(N)=O)c1 + [H] (hydrogen atom); 112.8
C-H: NCOc1cc[c]c(C(N)=O)c1 + [H] (hydrogen atom); 112.0
C-H: NCOc1[c]c(C(N)=O)ccc1 + [H] (hydrogen atom); 111.6
N-H: [NH]C(=O)c1cccc(OCN)c1 + [H] (hydrogen atom); 111.4
N-H: [NH]COc1cccc(C(N)=O)c1 + [H] (hydrogen atom); 103.7
C-O: NC[O] + NC(=O)c1c[c]ccc1; 102.3
C-C: NCOc1c[c]ccc1 + N[C]=O; 101.0
C-N: NCOc1cccc([C]=O)c1 + [NH2] (amino radical); 98.3
C-H: N[CH]Oc1cccc(C(N)=O)c1 + [H] (hydrogen atom); 95.9
C-N: [NH2] (amino radical) + [CH2]Oc1cccc(C(N)=O)c1; 89.8
C-O: [CH2]N + NC(=O)c1cccc([O])c1; 66.4

### NCOc1cccc(C2CC2)c1

C-H: NCOc1cc[c]c(C2CC2)c1 + [H] (hydrogen atom); 113.9
C-H: NCOc1[c]ccc(C2CC2)c1 + [H] (hydrogen atom); 111.9
C-C: NCOc1c[c]ccc1 + [CH]1CC1; 111.4
C-H: NCOc1c[c]cc(C2CC2)c1 + [H] (hydrogen atom); 111.3
C-H: NCOc1[c]c(C2CC2)ccc1 + [H] (hydrogen atom); 110.2
C-H: NCOc1cccc(C2[CH]C2)c1 + [H] (hydrogen atom); 109.0
N-H: [NH]COc1cccc(C2CC2)c1 + [H] (hydrogen atom); 101.5
C-O: NC[O] + [c]1cccc(C2CC2)c1; 100.2
C-H: NCOc1cccc([C]2CC2)c1 + [H] (hydrogen atom); 96.6
C-H: N[CH]Oc1cccc(C2CC2)c1 + [H] (hydrogen atom); 95.4
C-N: [NH2] (amino radical) + [CH2]Oc1cccc(C2CC2)c1; 88.1
C-O: [CH2]N + [O]c1cccc(C2CC2)c1; 63.8